# Conformers, calculated (isolated molecules, atoms numbered as in the SMILES, hydrogens last, from a machine-learned potential, ±0.1 kcal/mol)

## CS(=O)(=O)/C=C/OP(=O)(O)O

| conformer | shape | relative energy (kcal/mol) |
| --- | --- | --- |
| 1 | C1-S2-C5-C6 -110°; C5-C6-O7-P8 168°; C6-O7-P8-O9 41°; O7-P8-O10-H17 -96°; O7-P8-O11-H18 149° | 0.00 |
| 2 | C1-S2-C5-C6 112°; C5-C6-O7-P8 168°; C6-O7-P8-O9 33°; O7-P8-O10-H17 -94°; O7-P8-O11-H18 155° | 0.09 |
| 3 | C1-S2-C5-C6 114°; C5-C6-O7-P8 21°; C6-O7-P8-O9 -47°; O7-P8-O10-H17 99°; O7-P8-O11-H18 -156° | 0.28 |
| 4 | C1-S2-C5-C6 -115°; C5-C6-O7-P8 16°; C6-O7-P8-O9 -52°; O7-P8-O10-H17 -137°; O7-P8-O11-H18 -58° | 0.46 |

## CS(=O)(=O)/C=C\OP(=O)(O)O

| conformer | shape | relative energy (kcal/mol) |
| --- | --- | --- |
| 1 | C1-S2-C5-C6 -103°; C5-C6-O7-P8 59°; C6-O7-P8-O9 7°; O7-P8-O10-H17 -110°; O7-P8-O11-H18 61°; hydrogen bond O11-H···O4 1.81 Å | 0.00 |
| 2 | C1-S2-C5-C6 -67°; C5-C6-O7-P8 -119°; C6-O7-P8-O9 -50°; O7-P8-O10-H17 14°; O7-P8-O11-H18 105°; hydrogen bond O10-H···O4 1.74 Å | 0.26 |
| 3 | C1-S2-C5-C6 -64°; C5-C6-O7-P8 -111°; C6-O7-P8-O9 -178°; O7-P8-O10-H17 -110°; O7-P8-O11-H18 42°; hydrogen bond O11-H···O3 1.75 Å | 0.83 |
| 4 | C1-S2-C5-C6 -69°; C5-C6-O7-P8 -119°; C6-O7-P8-O9 -26°; O7-P8-O10-H17 -86°; O7-P8-O11-H18 -26°; hydrogen bond O11-H···O3 1.75 Å | 1.83 |

## C=C(C)[C@H](CO)Cc1ccc(C(F)(F)F)cc1

| conformer | shape | relative energy (kcal/mol) |
| --- | --- | --- |
| 1 | C1-C2-C4-C5 -104°; C2-C4-C5-O6 61°; C4-C5-O6-H26 -45°; C2-C4-C7-C8 -61°; C4-C7-C8-C9 -62° | 0.00 |
| 2 | C1-C2-C4-C5 -102°; C2-C4-C5-O6 61°; C4-C5-O6-H26 -46°; C2-C4-C7-C8 -170°; C4-C7-C8-C9 -108° | 0.24 |
| 3 | C1-C2-C4-C5 19°; C2-C4-C5-O6 175°; C4-C5-O6-H26 -176°; C2-C4-C7-C8 67°; C4-C7-C8-C9 -86° | 0.76 |
| 4 | C1-C2-C4-C5 53°; C2-C4-C5-O6 172°; C4-C5-O6-H26 -180°; C2-C4-C7-C8 -61°; C4-C7-C8-C9 97° | 0.97 |
| 5 | C1-C2-C4-C5 -124°; C2-C4-C5-O6 172°; C4-C5-O6-H26 -71°; C2-C4-C7-C8 -66°; C4-C7-C8-C9 -81° | 1.16 |

## CN(CS(C)(=O)=O)C(=O)CS

| conformer | shape | relative energy (kcal/mol) |
| --- | --- | --- |
| 1 | C1-N2-C3-S4 -79°; N2-C3-S4-C5 -60°; C1-N2-C8-O9 176°; N2-C8-C10-S11 89°; C8-C10-S11-H22 59° | 0.00 |
| 2 | C1-N2-C3-S4 82°; N2-C3-S4-C5 65°; C1-N2-C8-O9 -179°; N2-C8-C10-S11 -81°; C8-C10-S11-H22 71° | 0.83 |
| 3 | C1-N2-C3-S4 -79°; N2-C3-S4-C5 -70°; C1-N2-C8-O9 176°; N2-C8-C10-S11 165°; C8-C10-S11-H22 27° | 1.25 |
| 4 | C1-N2-C3-S4 85°; N2-C3-S4-C5 67°; C1-N2-C8-O9 -179°; N2-C8-C10-S11 168°; C8-C10-S11-H22 16° | 1.26 |
| 5 | C1-N2-C3-S4 -86°; N2-C3-S4-C5 -71°; C1-N2-C8-O9 178°; N2-C8-C10-S11 -79°; C8-C10-S11-H22 73° | 1.70 |